## Computed conformers (isolated molecules, atoms numbered as in the SMILES, hydrogens last, machine-learned potential, ±0.4 kJ/mol)

### N[C@H]1COCC[C@H]2[C@H]1C[C@H]1NC[C@@H]([N+](=O)[O-])[C@H]21

| conformer | shape | ΔE (kJ/mol) |
| --- | --- | --- |
| 1 | H18-N1-C2-C3 76°; C12-C13-N14-O15 -129° | 0.00 |
| 2 | H18-N1-C2-C3 73°; C12-C13-N14-O15 54° | 3.54 |
| 3 | H18-N1-C2-C3 -55°; C12-C13-N14-O15 -129° | 4.62 |
| 4 | H18-N1-C2-C3 168°; C12-C13-N14-O15 -69° | 12.72 |

### N[C@H]1COCC[C@H]2[C@H]1C[C@@H]1NC[C@H]([N+](=O)[O-])[C@@H]21

| conformer | shape | ΔE (kJ/mol) |
| --- | --- | --- |
| 1 | H18-N1-C2-C3 46°; C12-C13-N14-O15 -49° | 0.00 |
| 2 | H18-N1-C2-C3 -52°; C12-C13-N14-O15 -51° | 2.70 |
| 3 | H18-N1-C2-C3 -70°; C12-C13-N14-O15 -133° | 4.28 |
| 4 | H18-N1-C2-C3 63°; C12-C13-N14-O15 -141° | 7.38 |
| 5 | H18-N1-C2-C3 47°; C12-C13-N14-O15 -51° | 8.41 |

### N[C@H]1COCC[C@H]2[C@@H]1C[C@@H]1NC[C@H]([N+](=O)[O-])[C@@H]21

| conformer | shape | ΔE (kJ/mol) |
| --- | --- | --- |
| 1 | H18-N1-C2-C3 57°; C12-C13-N14-O15 -50° | 0.00 |
| 2 | H18-N1-C2-C3 -66°; C12-C13-N14-O15 130° | 5.30 |
| 3 | H18-N1-C2-C3 57°; C12-C13-N14-O15 -137° | 5.46 |
| 4 | H18-N1-C2-C3 58°; C12-C13-N14-O15 -42° | 11.19 |

### N[C@H]1COCC[C@H]2[C@@H]1C[C@@H]1NC[C@@H]([N+](=O)[O-])[C@@H]21

| conformer | shape | ΔE (kJ/mol) |
| --- | --- | --- |
| 1 | H18-N1-C2-C3 -173°; C12-C13-N14-O15 -141° | 0.00 |
| 2 | H18-N1-C2-C3 -63°; C12-C13-N14-O15 -141° | 5.56 |
| 3 | H18-N1-C2-C3 -66°; C12-C13-N14-O15 -140° | 10.38 |
| 4 | H18-N1-C2-C3 82°; C12-C13-N14-O15 -137° | 14.26 |

### C[C@H](CN)S(C)(=O)=O

| conformer | shape | ΔE (kJ/mol) |
| --- | --- | --- |
| 1 | C1-C2-C3-N4 157°; C2-C3-N4-H15 -174°; C1-C2-S5-C6 -70°; hydrogen bond N4-H···O8 2.22 Å | 0.00 |
| 2 | C1-C2-C3-N4 -55°; C2-C3-N4-H15 80°; C1-C2-S5-C6 55° | 0.93 |
| 3 | C1-C2-C3-N4 -53°; C2-C3-N4-H15 -49°; C1-C2-S5-C6 -172°; hydrogen bond N4-H···O8 2.23 Å | 2.19 |
| 4 | C1-C2-C3-N4 -50°; C2-C3-N4-H15 -55°; C1-C2-S5-C6 -57° | 3.52 |
| 5 | C1-C2-C3-N4 68°; C2-C3-N4-H15 80°; C1-C2-S5-C6 -59° | 4.04 |